Electron affinities of radicals (calculated, isolated molecules, 298.15 K, ±0.5 kcal/mol):

radical: anion, electron affinity (kcal/mol)
COC(=O)c1ccc([O])nn1: COC(=O)c1ccc([O-])nn1, 82.4
[C]#CC(O)CC(C)=O: [C-]#CC(O)CC(C)=O, 79.4
C#CC([O])CC(C)=O: C#CC([O-])CC(C)=O, 63.4
C#CC(O)[CH]C(C)=O: C#CC(O)[CH-]C(C)=O, 55.7
C#CC(O)CC([CH2])=O: C#CC(O)CC([CH2-])=O, 58.2